Vibrations, computed (isolated molecules, harmonic)

CC(C)[C@H]1CC[C@@H](c2ccc([N+](=O)[O-])cc2)C1=O, C14H17NO3

Frequencies (harmonic, cm-1): 17, 34, 54, 62, 74, 115, 149, 164, 205, 224, 257, 264, 284, 303, 312, 345, 384, 417, 424, 470, 496, 528, 547, 565, 602, 633, 644, 683, 707, 758, 774, 833, 850, 854, 866, 877, 902, 932, 942, 954, 977, 986, 1000, 1015, 1033, 1035, 1056, 1095, 1129, 1134, 1149, 1173, 1182, 1199, 1205, 1216, 1225, 1246, 1292, 1300, 1324, 1339, 1348, 1352, 1357, 1365, 1386, 1387, 1409, 1426, 1441, 1491, 1499, 1506, 1513, 1515, 1517, 1535, 1583, 1646, 1653, 1793, 3002, 3028, 3033, 3047, 3053, 3064, 3080, 3100, 3107, 3110, 3111, 3113, 3120, 3201, 3207, 3234, 3234
Zero-point energy: 762 kJ/mol
Entropy at 298.15 K (vibrations below 60 cm^-1 counted as 60): 543.1 J/(mol K)
Rotational constants (GHz): 0.824, 0.220, 0.213

CC(C)[C@H]1CC[C@@H](c2ccco2)C1=O, C12H16O2

Frequencies (harmonic, cm-1): 23, 50, 61, 108, 137, 168, 211, 230, 254, 257, 293, 310, 375, 403, 463, 547, 572, 609, 612, 626, 651, 728, 748, 828, 842, 860, 885, 891, 900, 927, 932, 954, 966, 979, 1012, 1027, 1040, 1052, 1097, 1105, 1149, 1168, 1179, 1186, 1204, 1226, 1232, 1252, 1279, 1294, 1307, 1331, 1348, 1356, 1370, 1387, 1408, 1418, 1425, 1492, 1498, 1504, 1509, 1514, 1516, 1543, 1627, 1794, 2985, 3027, 3035, 3044, 3050, 3056, 3064, 3100, 3107, 3110, 3116, 3119, 3134, 3260, 3272, 3293
Zero-point energy: 676 kJ/mol
Entropy at 298.15 K (vibrations below 60 cm^-1 counted as 60): 476.6 J/(mol K)
Rotational constants (GHz): 1.241, 0.466, 0.440